Computed reaction thermochemistry (isolated molecules, 298.15 K, from a machine-learned potential, ±2 kJ/mol):

reaction,type,heat of reaction (kJ/mol),ΔG (kJ/mol),log10 K
C=COCCC(C)=O + CN -> C=COCCC(C)=NC + O,imine formation with methylamine,1.7,7.7,-1.4
C=COCCC(C)=O + Cl -> CC(=O)CCOC(C)Cl,addition of hydrogen chloride to the C=C bond,-75.2,-29.2,5.1
C=COCCC(C)=O + NO -> C=COCCC(C)=NO + O,oxime formation,-45.3,-35.5,6.2
C=COCCC(C)=O + O -> CC(=O)CCOCCO,addition of water to the C=C bond,-30.0,21.5,-3.8